# Geometry (computed, isolated molecules, Å, at the energy minimum)

18
C6H7F3O2
O -0.5800 -2.7823 0.2910
O -0.0035 2.0678 -0.7553
H 2.9728 0.5307 -0.8999
H 0.9479 0.9811 -2.2329
F 2.7067 2.5155 -1.1190
C -1.1013 -1.7410 0.6253
C 0.3760 -0.2688 -0.6282
H 0.3920 2.9004 -1.0257
C -2.2651 -1.7828 1.6126
H -2.5132 -2.8013 1.9000
H 2.2408 1.3966 0.4862
C 0.8777 1.0382 -1.1392
F -3.3486 -1.1905 1.0555
C -0.6934 -0.4007 0.1592
H -1.2710 0.4576 0.4691
H 0.9286 -1.1563 -0.9166
C 2.2680 1.3041 -0.5983
F -1.9343 -1.0683 2.7160

Structure: O=C(/C=C/[C@@H](O)CF)C(F)F

29
C11H12ClNO3S
H -3.0315 0.5229 -2.9042
C -0.7756 1.1060 -2.6878
O -3.0629 1.3726 -3.3958
C 1.8691 -0.9903 1.4276
H -1.7139 1.1036 -0.7641
C 0.5127 -0.7308 1.5769
C 2.6443 -1.1857 2.5690
N -2.2041 -0.6538 -1.7402
S 0.6424 2.1184 -2.1817
C -1.8551 1.9478 -3.3562
C 0.9488 1.1650 -0.6536
H 0.2586 -0.8519 4.9440
C 0.0371 -0.0549 -0.6954
O -1.6381 3.0173 -3.8502
H -1.7399 -1.4362 -2.1886
H 0.6767 1.7604 0.2179
Cl 0.8235 -1.3688 -1.6848
H 3.6999 -1.3870 2.4557
C -1.2364 0.3806 -1.4308
C -0.0693 -0.6836 2.8393
H -1.1284 -0.4855 2.9189
H 2.3195 -1.0642 0.4515
C 0.7140 -0.8898 3.9650
C 2.0775 -1.1375 3.8349
O -0.3738 -0.5472 0.5309
H 2.6889 -1.2945 4.7112
H -0.4521 0.3641 -3.4235
H 1.9994 0.9047 -0.5940
H -2.6314 -1.0016 -0.8917

Structure: N[C@@H]1[C@@H](C(=O)O)SC[C@@]1(Cl)Oc1ccccc1

32
C15H14FNO
H 0.0992 -0.9590 0.5387
O -2.0407 1.9857 -0.1499
C -4.4263 0.2473 -1.4470
H -5.2988 0.1152 -2.0699
H -3.2488 -1.1018 -2.5422
C 4.5797 -0.9784 -0.4564
H -2.3358 -0.3455 2.1166
H -2.3827 2.2243 3.0907
C 3.2469 -0.8651 -0.8287
H -1.8477 -1.2993 -0.4367
C 4.8900 -1.0644 0.8888
H 1.0852 0.2165 -2.1154
C -2.0325 -0.3237 -0.8965
H 1.8128 -0.8940 2.2312
F 6.1801 -1.1845 1.2541
C 3.9141 -1.0447 1.8665
N -0.9378 -0.0731 -1.8185
H -4.5032 0.9339 -0.6152
H 3.0010 -0.8355 -1.8810
C -2.1457 2.7200 0.9908
H 4.1941 -1.1213 2.9066
C -2.2845 1.9108 2.0669
C 2.2248 -0.8171 0.1275
H 5.3703 -1.0172 -1.1912
C 2.5865 -0.9215 1.4752
C -2.2586 0.5709 1.5579
H -1.1178 0.7012 -2.4380
C -2.1094 0.6755 0.2142
C -3.3044 -0.4218 -1.7002
H -2.0961 3.7857 0.8687
C 0.3756 -0.1525 -1.3853
C 0.8104 -0.6665 -0.2223

Structure: C=C[C@@H](N/C=C/c1ccc(F)cc1)c1ccco1

32
C15H14FNO
C -1.9036 -0.3961 1.5541
C -3.7262 0.8885 1.4245
C -3.4319 0.3891 0.2013
H 2.5999 -1.0801 -3.2217
H -2.6218 0.5604 3.3664
C -0.9144 -2.6592 1.6070
C 1.7930 1.2457 -0.8502
H -0.4509 -1.0440 2.9054
N 0.4883 -0.7238 1.0922
H -4.5466 1.5402 1.6653
C 2.3350 -0.1296 -2.7829
H -1.8444 -3.0351 2.0161
O -2.3253 -0.4001 0.2592
C 2.1287 0.0088 -1.4137
C -0.6686 -1.1912 1.8437
H -0.3503 -4.5172 0.8154
H 1.8465 2.3705 1.0177
C -0.0977 -3.4756 0.9466
C 1.9026 2.2325 -3.0719
H -3.8827 0.4931 -0.7677
H 0.3583 -0.8603 0.0977
F 2.4047 0.8603 -4.9122
C 2.2105 0.9859 -3.5875
H 0.8213 0.8138 2.4506
C 1.5526 1.4240 0.5858
C -2.7221 0.3765 2.3111
C 1.7010 2.3523 -1.7044
H 0.8387 -3.1267 0.5358
H 1.8227 3.0819 -3.7339
H 1.4556 3.3196 -1.2866
C 0.9545 0.5462 1.4099
H 2.2726 -0.8504 -0.7733

Structure: C=C[C@@H](N/C=C\c1ccc(F)cc1)c1ccco1

25
C10H12O2S
C -0.3291 -0.6207 1.3475
H -0.5708 -1.8352 -4.5728
C -0.9003 0.3363 0.3452
C 0.3844 -0.2334 -1.7405
H 1.2473 0.2350 -1.2852
C 1.0218 2.0892 3.1209
H -2.7155 -1.8943 -3.3387
C -0.6414 -1.3992 -3.5865
H -0.3727 1.2859 0.3658
H -2.8759 -0.8838 -1.0918
H 1.4103 -0.7665 -3.5430
H -1.9473 0.5125 0.6006
O 1.9286 1.4573 0.7806
H 1.6820 2.9525 3.1692
C -1.8454 -1.4323 -2.8937
H -0.8688 -1.5575 1.4460
C 0.4722 -0.7978 -3.0071
H 0.8753 1.6654 4.1103
C -0.8236 -0.2601 -1.0424
H 1.0852 -1.2553 2.7896
C -1.9342 -0.8644 -1.6260
S 1.8455 0.9034 2.1027
O 3.0359 0.4892 2.7835
H 0.0748 2.3569 2.6604
C 0.7618 -0.4831 2.1053

Structure: CS(=O)(=O)/C=C\Cc1ccccc1

25
C9H15F
C -2.0288 3.4520 -1.7508
H 2.3534 -0.1330 0.1509
H 3.6207 -2.0604 1.1055
C 2.6084 -1.8715 1.4545
H 1.0377 -3.4813 1.1387
C 0.6285 -1.2659 0.8678
C -0.8493 0.5512 -0.0546
H -0.0592 1.2766 0.1559
H -1.4007 3.3676 -2.6285
H 0.0586 -1.2932 1.7972
H 1.9864 0.2786 1.8387
C -0.2612 -0.8240 -0.2724
C 1.9621 -0.5155 1.0956
H 0.3232 -0.8003 -1.1972
H -2.9044 2.5125 -0.0993
C 1.4461 -2.5675 0.7129
F -1.6510 0.5110 1.0934
H 2.5607 -2.0592 2.5257
H -1.0793 -1.5338 -0.4221
H -2.5141 0.3089 -1.3465
C -1.7078 1.0341 -1.2080
H -1.1013 1.0343 -2.1156
C -2.2729 2.3994 -0.9721
H 1.6962 -2.7425 -0.3346
H -2.4521 4.4221 -1.5353

Structure: C=CC[C@@H](F)CC1CCC1